## Calculated reaction enthalpies from bond strengths (isolated molecules, 298.15 K, bond dissociation enthalpies in kJ/mol, from a machine-learned potential, ±2 kJ/mol)

O=C(CO)Nc1cccc(O)c1 + ClCl (chlorine) → Cl (hydrogen chloride) + O=C(CO)Nc1cc(O)ccc1Cl
Broken: H-C in O=C(CO)Nc1cccc(O)c1 478.5, Cl-Cl in ClCl (chlorine) 242.0
Formed: H-Cl in Cl (hydrogen chloride) 431.1, C-Cl in O=C(CO)Nc1cc(O)ccc1Cl 413.4
ΔH = 720.5 - 844.5 = -124.0 kJ/mol